Reaction energies, computed (isolated molecules, 298.15 K, ±0.6 kcal/mol)

| reaction | heat of reaction (kcal/mol) |
| --- | --- |
| CC(=O)C(=O)CCF + NO = CC(=NO)C(=O)CCF + O | -15.3 |
| CC(=O)C(=O)CCO + CO = COC(C)(O)C(=O)CCO | -12.4 |
| CC(=O)C(=O)Cc1ccc(Cl)cc1 + C#N = CC(O)(C#N)C(=O)Cc1ccc(Cl)cc1 | -12.5 |